Bond dissociation enthalpies (computed, isolated molecules, 298.15 K, some bonds left out, ±0.5 kcal/mol):

CC(=O)COC(C)=O:

bond: radicals formed | bond dissociation enthalpy (kcal/mol)
- C-O: CC(=O)C[O] + acetyl radical (C[C]=O) | 99.2
- C-H: [CH2]C(=O)OCC(C)=O + hydrogen atom ([H]) | 98.8
- C-H: [CH2]C(=O)COC(C)=O + hydrogen atom ([H]) | 96.8
- C-C: CC(=O)CO[C]=O + methyl radical ([CH3]) | 96.1
- C-H: CC(=O)[CH]OC(C)=O + hydrogen atom ([H]) | 89.8
- C-C: methyl radical ([CH3]) + CC(=O)OC[C]=O | 85.5
- C-O: [CH2]C(C)=O + CC([O])=O | 81.7
- C-C: acetyl radical (C[C]=O) + [CH2]OC(C)=O | 81.7

COC(=O)c1ccc(C(C)(C)C)cn1:

- C-H: COC(=O)c1[c]cc(C(C)(C)C)cn1 + hydrogen atom ([H]) | 114.4
- C-H: COC(=O)c1c[c]c(C(C)(C)C)cn1 + hydrogen atom ([H]) | 111.2
- C-H: COC(=O)c1ccc(C(C)(C)C)[c]n1 + hydrogen atom ([H]) | 105.5
- C-H: [CH2]C(C)(C)c1ccc(C(=O)OC)nc1 + hydrogen atom ([H]) | 102.2
- C-C: CO[C]=O + CC(C)(C)c1cc[c]nc1 | 100.6
- C-O: methoxy radical (C[O]) + CC(C)(C)c1ccc([C]=O)nc1 | 100.2
- C-C: COC(=O)c1cc[c]cn1 + tert-butyl radical (C[C](C)C) | 99.7
- C-O: methyl radical ([CH3]) + CC(C)(C)c1ccc(C([O])=O)nc1 | 87.1
- C-C: COC(=O)c1ccc([C](C)C)cn1 + methyl radical ([CH3]) | 75.1

CCCC(=O)Cc1ccc(C#N)cc1:

- C-C: CCCC(=O)Cc1cc[c]cc1 + [C]#N | 133.8
- C-H: CCCC(=O)Cc1c[c]c(C#N)cc1 + hydrogen atom ([H]) | 114.5
- C-H: CCCC(=O)Cc1[c]cc(C#N)cc1 + hydrogen atom ([H]) | 113.3
- C-H: [CH2]CCC(=O)Cc1ccc(C#N)cc1 + hydrogen atom ([H]) | 101.8
- C-H: C[CH]CC(=O)Cc1ccc(C#N)cc1 + hydrogen atom ([H]) | 99.0
- C-C: [CH2]C(=O)CCC + N#Cc1cc[c]cc1 | 97.8
- C-H: CC[CH]C(=O)Cc1ccc(C#N)cc1 + hydrogen atom ([H]) | 91.9
- C-C: methyl radical ([CH3]) + [CH2]CC(=O)Cc1ccc(C#N)cc1 | 90.0
- C-C: [CH2]CC + N#Cc1ccc(C[C]=O)cc1 | 85.1
- C-H: CCCC(=O)[CH]c1ccc(C#N)cc1 + hydrogen atom ([H]) | 84.3
- C-C: ethyl radical ([CH2]C) + [CH2]C(=O)Cc1ccc(C#N)cc1 | 84.0
- C-C: CCC[C]=O + [CH2]c1ccc(C#N)cc1 | 70.8

CS(=O)(=O)c1cncc(CCCC2Cc3cnncc32)c1CN:

- C-H: CS(=O)(=O)c1[c]ncc(CCCC2Cc3cnncc32)c1CN + hydrogen atom ([H]) | 109.0
- C-H: CS(=O)(=O)c1cncc(CCCC2Cc3cnn[c]c32)c1CN + hydrogen atom ([H]) | 108.8
- C-H: CS(=O)(=O)c1cncc(CCCC2Cc3[c]nncc32)c1CN + hydrogen atom ([H]) | 108.0
- C-H: CS(=O)(=O)c1cn[c]c(CCCC2Cc3cnncc32)c1CN + hydrogen atom ([H]) | 107.2
- C-C: CS(=O)(=O)c1cnc[c]c1CN + [CH2]CCC1Cc2cnncc21 | 104.2
- C-H: [CH2]S(=O)(=O)c1cncc(CCCC2Cc3cnncc32)c1CN + hydrogen atom ([H]) | 103.8
- N-H: CS(=O)(=O)c1cncc(CCCC2Cc3cnncc32)c1C[NH] + hydrogen atom ([H]) | 101.2
- C-H: CS(=O)(=O)c1cncc(C[CH]CC2Cc3cnncc32)c1CN + hydrogen atom ([H]) | 99.4
- C-H: CS(=O)(=O)c1cncc(CC[CH]C2Cc3cnncc32)c1CN + hydrogen atom ([H]) | 99.2
- C-C: CS(=O)(=O)c1[c]c(CCCC2Cc3cnncc32)cnc1 + [CH2]N | 94.6
- C-H: CS(=O)(=O)c1cncc(CCCC2[CH]c3cnncc32)c1CN + hydrogen atom ([H]) | 94.1
- C-H: CS(=O)(=O)c1cncc(CCC[C]2Cc3cnncc32)c1CN + hydrogen atom ([H]) | 92.0
- C-C: [CH2]Cc1cncc(S(C)(=O)=O)c1CN + [CH2]C1Cc2cnncc21 | 90.4
- C-H: CS(=O)(=O)c1cncc([CH]CCC2Cc3cnncc32)c1CN + hydrogen atom ([H]) | 90.0
- C-C: [CH2]CCc1cncc(S(C)(=O)=O)c1CN + [CH]1Cc2cnncc21 | 85.4
- C-S: C[S](=O)=O + NCc1[c]cncc1CCCC1Cc2cnncc21 | 81.2
- C-C: [CH2]c1cncc(S(C)(=O)=O)c1CN + [CH2]CC1Cc2cnncc21 | 79.8
- C-N: [CH2]c1c(CCCC2Cc3cnncc32)cncc1S(C)(=O)=O + amino radical ([NH2]) | 75.9
- C-H: CS(=O)(=O)c1cncc(CCCC2Cc3cnncc32)c1[CH]N + hydrogen atom ([H]) | 75.1
- C-S: methyl radical ([CH3]) + NCc1c(CCCC2Cc3cnncc32)cncc1[S](=O)=O | 71.4

NCCNC(=O)OCCO:

- N-H: NCC[N]C(=O)OCCO + hydrogen atom ([H]) | 107.8
- O-H: NCCNC(=O)OCC[O] + hydrogen atom ([H]) | 106.6
- C-N: [NH]CCN + O=[C]OCCO | 102.5
- N-H: [NH]CCNC(=O)OCCO + hydrogen atom ([H]) | 101.1
- C-O: NCCN[C]=O + [O]CCO | 99.1
- C-H: NCCNC(=O)O[CH]CO + hydrogen atom ([H]) | 98.7
- C-N: [CH2]CN + [NH]C(=O)OCCO | 98.7
- C-O: [CH2]COC(=O)NCCN + hydroxyl radical ([OH]) | 96.1
- C-H: NC[CH]NC(=O)OCCO + hydrogen atom ([H]) | 93.1
- C-H: NCCNC(=O)OC[CH]O + hydrogen atom ([H]) | 91.2
- C-H: N[CH]CNC(=O)OCCO + hydrogen atom ([H]) | 90.9
- C-O: NCCNC([O])=O + [CH2]CO | 89.9
- C-N: amino radical ([NH2]) + [CH2]CNC(=O)OCCO | 87.1
- C-C: [CH2]OC(=O)NCCN + [CH2]O | 87.1
- C-C: [CH2]N + [CH2]NC(=O)OCCO | 77.7

O=Cc1coc(C=O)n1:

- C-H: O=Cc1[c]oc(C=O)n1 + hydrogen atom ([H]) | 122.5
- C-C: formyl radical ([CH]=O) + O=Cc1n[c]co1 | 103.7
- C-C: O=Cc1co[c]n1 + formyl radical ([CH]=O) | 102.2
- C-H: O=[C]c1nc(C=O)co1 + hydrogen atom ([H]) | 93.4
- C-H: O=[C]c1coc(C=O)n1 + hydrogen atom ([H]) | 92.4

COc1cc(S)cc(C(C)C)c1:

- C-H: COc1[c]c(S)cc(C(C)C)c1 + hydrogen atom ([H]) | 113.2
- C-H: COc1cc(S)[c]c(C(C)C)c1 + hydrogen atom ([H]) | 113.1
- C-H: COc1[c]c(C(C)C)cc(S)c1 + hydrogen atom ([H]) | 112.6
- C-O: methoxy radical (C[O]) + CC(C)c1c[c]cc(S)c1 | 101.7
- C-H: [CH2]C(C)c1cc(S)cc(OC)c1 + hydrogen atom ([H]) | 101.5
- C-C: COc1c[c]cc(S)c1 + isopropyl radical (C[CH]C) | 100.9
- C-H: [CH2]Oc1cc(S)cc(C(C)C)c1 + hydrogen atom ([H]) | 97.6
- C-S: COc1c[c]cc(C(C)C)c1 + sulfanyl radical ([SH]) | 87.6
- C-H: COc1cc(S)cc([C](C)C)c1 + hydrogen atom ([H]) | 87.1
- S-H: COc1cc([S])cc(C(C)C)c1 + hydrogen atom ([H]) | 79.8
- C-C: C[CH]c1cc(S)cc(OC)c1 + methyl radical ([CH3]) | 76.7
- C-O: methyl radical ([CH3]) + CC(C)c1cc([O])cc(S)c1 | 64.9